# Computed bonds broken and formed (isolated molecules, 298.15 K, bond dissociation enthalpies in kJ/mol, machine-learned potential, ±1.8 kJ/mol)

CBC#CC + chlorine, ClCl -> hydrogen chloride, Cl + CBC#CCCl: ΔH -99.4 kJ/mol
  broken: H-C in CBC#CC 373.8, Cl-Cl in chlorine, ClCl 242.0
  formed: H-Cl in hydrogen chloride, Cl 431.1, C-Cl in CBC#CCCl 284.1